**Tautomeric equilibria, calculated (isolated molecules, 298.15 K, from a machine-learned potential, ±0.3 kcal/mol)**

tautomer A       tautomer B       ΔH (A to B) (kcal/mol)  ΔG (A to B) (kcal/mol)  B at equilibrium (%)
CC(=O)CC(=O)C#N  CC(=O)C=C(O)C#N  -5.7                    -4.4                    >99
CC(=O)CC(=O)C#N  C=C(O)C=C(O)C#N  9.5                     11.0                    <1
CC(=O)CC(=O)C#N  C=C(O)CC(=O)C#N  10.1                    10.8                    <1
CC(=O)CC(=O)C#N  CC(O)=CC(=O)C#N  -5.9                    -4.4                    >99
CC(=O)CC(=O)S    CC(O)=CC(O)=S    -0.9                    0.7                     23
CC(=O)CC(=O)S    CC(O)=CC(=O)S    -3.6                    -2.5                    99
CC(=O)CC(=O)S    C=C(O)CC(O)=S    14.7                    15.9                    <1
CC(=O)CC(=O)S    CC(=O)C=C(O)S    1.6                     2.2                     2
CC(=O)CC(N)=O    CC(=O)CC(=N)O    12.6                    13.1                    <1
CC(=O)CC(N)=O    C=C(O)CC(=N)O    24.4                    24.9                    <1
CC(=O)CC(N)=O    C=C(O)C=C(N)O    28.0                    28.8                    <1
CC(=O)CC(N)=O    C=C(O)CC(N)=O    10.6                    11.3                    <1
CC(=O)CCl        CC(O)=CCl        6.0                     6.8                     <1
CC(=O)CCl        C=C(O)CCl        10.5                    11.2                    <1
CC(=O)CF         CC(O)=CF         9.1                     9.9                     <1
CC(=O)CF         C=C(O)CF         11.4                    12.2                    <1
CC(=O)CN         C=C(O)CN         10.5                    12.1                    <1
CC(=O)CN         CC(O)=CN         6.2                     7.6                     <1
CC(=O)CN         CC(O)C=N         7.6                     9.1                     <1
CC(=O)Cl         C=C(O)Cl         20.4                    20.4                    <1
CC(=O)F          C=C(O)F          24.7                    24.6                    <1